**Isomers (computed, gas phase, 298.15 K)**

C11H15FN2 (±1 kJ/mol):

{"isomer": "C/N=C(\\Cc1ccc(F)cc1)N(C)C", "delta_h_relative_to_the_lowest_isomer_listed_kj_per_mol": 0.0}
{"isomer": "C/N=C(/Cc1ccc(F)cc1)N(C)C", "delta_h_relative_to_the_lowest_isomer_listed_kj_per_mol": 17.0}

C7H13N5S (±2 kJ/mol):

{"isomer": "C1CNCC[C@H](Sc2nn[nH]n2)C1", "delta_h_relative_to_the_lowest_isomer_listed_kj_per_mol": 0.0}
{"isomer": "CN(C)CSc1cnnc(NN)c1", "delta_h_relative_to_the_lowest_isomer_listed_kj_per_mol": 73.6}

C7H11BO5 (±1 kJ/mol):

{"isomer": "C=C[C@H](O/C=C\\B(O)O)C(=O)OC", "delta_h_relative_to_the_lowest_isomer_listed_kj_per_mol": 0.0}
{"isomer": "C=C[C@H](O/C=C/B(O)O)C(=O)OC", "delta_h_relative_to_the_lowest_isomer_listed_kj_per_mol": 0.7}

C7H12O (±1.5 kJ/mol):

{"isomer": "C=CC/C=C/OCC", "delta_h_relative_to_the_lowest_isomer_listed_kj_per_mol": 0.0}
{"isomer": "C=CCO/C=C/CC", "delta_h_relative_to_the_lowest_isomer_listed_kj_per_mol": 7.2}
{"isomer": "C=COCC1CCC1", "delta_h_relative_to_the_lowest_isomer_listed_kj_per_mol": 20.5}
{"isomer": "CO/C=C/C1CCC1", "delta_h_relative_to_the_lowest_isomer_listed_kj_per_mol": 26.4}

C7H12O4 (±0.9 kJ/mol):

{"isomer": "COC/C=C/C(=O)OCOC", "delta_h_relative_to_the_lowest_isomer_listed_kj_per_mol": 0.0}
{"isomer": "COC/C=C\\C(=O)OCOC", "delta_h_relative_to_the_lowest_isomer_listed_kj_per_mol": 2.8}

C6H9FO2 (±1.7 kJ/mol):

{"isomer": "CC(C)(C)C(=O)C(=O)F", "delta_h_relative_to_the_lowest_isomer_listed_kj_per_mol": 0.0}
{"isomer": "CC(=O)C[C@H](O)/C=C/F", "delta_h_relative_to_the_lowest_isomer_listed_kj_per_mol": 82.3}
{"isomer": "C=C[C@H](O)C(=O)CCF", "delta_h_relative_to_the_lowest_isomer_listed_kj_per_mol": 98.4}

C5H10N2O3 (±1.9 kJ/mol):

{"isomer": "CCNC(=O)NCC(=O)O", "delta_h_relative_to_the_lowest_isomer_listed_kj_per_mol": 0.0}
{"isomer": "NC[C@H](N)C(=O)OCC=O", "delta_h_relative_to_the_lowest_isomer_listed_kj_per_mol": 150.6}
{"isomer": "CC(=O)NC[C@H](C)ON=O", "delta_h_relative_to_the_lowest_isomer_listed_kj_per_mol": 307.8}

C13H15FO (±1 kJ/mol):

{"isomer": "CC(=O)C[C@H]1CC[C@@H]1c1ccc(F)cc1", "delta_h_relative_to_the_lowest_isomer_listed_kj_per_mol": 0.0}
{"isomer": "CC(=O)C[C@H]1CC[C@H]1c1ccc(F)cc1", "delta_h_relative_to_the_lowest_isomer_listed_kj_per_mol": 0.3}